# Conformers of C[N@@]1[C@@H]2CCC[C@H](C(=O)[C@H]3CNc4cncnc43)[C@@]21C(=O)O, computed (isolated molecules, atoms numbered as in the SMILES, hydrogens last, ±0.4 kJ/mol)

conformer	shape	relative energy (kJ/mol)
1	C6-C7-C8-O9 3°; C7-C8-C10-C11 156°; C7-C19-C20-O21 167°; C19-C20-O22-H40 180°	0.0
2	C6-C7-C8-O9 91°; C7-C8-C10-C11 144°; C7-C19-C20-O21 174°; C19-C20-O22-H40 -179°	7.9
3	C6-C7-C8-O9 108°; C7-C8-C10-C11 127°; C7-C19-C20-O21 100°; C19-C20-O22-H40 -7°; hydrogen bond O22-H···N17 1.77 Å	11.0
4	C6-C7-C8-O9 -118°; C7-C8-C10-C11 140°; C7-C19-C20-O21 180°; C19-C20-O22-H40 180°	13.9
5	C6-C7-C8-O9 179°; C7-C8-C10-C11 138°; C7-C19-C20-O21 135°; C19-C20-O22-H40 -7°; hydrogen bond O22-H···O9 1.75 Å	18.3